# Proton affinities, calculated (gas phase, 298.15 K, ±3 kJ/mol)

## CSCNC(=O)OCOC(C)=O

{"ion_formed": "CSCNC(=[OH+])OCOC(C)=O", "atom": "O", "proton_affinity_kj_per_mol": 894}
{"ion_formed": "C[SH+]CNC(=O)OCOC(C)=O", "atom": "S", "proton_affinity_kj_per_mol": 834}

## CC(=O)c1ccc2ccc(C)nc2c1

{"ion_formed": "CC(=O)c1ccc2ccc(C)[nH+]c2c1", "atom": "N", "proton_affinity_kj_per_mol": 955}
{"ion_formed": "CC(=[OH+])c1ccc2ccc(C)nc2c1", "atom": "O", "proton_affinity_kj_per_mol": 872}

## N#Cc1nc(F)c[nH]1

{"ion_formed": "N#Cc1[nH]cc(F)[nH+]1", "atom": "N", "proton_affinity_kj_per_mol": 838}
{"ion_formed": "[NH+]#Cc1nc(F)c[nH]1", "atom": "N", "proton_affinity_kj_per_mol": 771}

## CC(C)c1ccc2ccc(S(C)(=O)=O)cc2n1

{"ion_formed": "CC(C)c1ccc2ccc(S(C)(=O)=O)cc2[nH+]1", "atom": "N", "proton_affinity_kj_per_mol": 950}
{"ion_formed": "CC(C)c1ccc2ccc(S(C)(=O)=[OH+])cc2n1", "atom": "O", "proton_affinity_kj_per_mol": 841}

## SC1(C=Cc2ccccc2)CCCC(Cl)CC1

{"ion_formed": "[SH2+]C1(C=Cc2ccccc2)CCCC(Cl)CC1", "atom": "S", "proton_affinity_kj_per_mol": 829}

## Nc1nc(=O)[nH]cc1-c1ccc([N+](=O)[O-])cc1

{"ion_formed": "Nc1[nH+]c(=O)[nH]cc1-c1ccc([N+](=O)[O-])cc1", "atom": "N", "proton_affinity_kj_per_mol": 941}
{"ion_formed": "[NH3+]c1nc(=O)[nH]cc1-c1ccc([N+](=O)[O-])cc1", "atom": "N", "proton_affinity_kj_per_mol": 811}